Bond dissociation enthalpies (computed, isolated molecules, 298.15 K, machine-learned potential, ±0.5 kcal/mol)

NC(=O)c1cnco1

| bond | radicals formed | bond dissociation enthalpy (kcal/mol) |
| --- | --- | --- |
| C-N | amino radical, [NH2] + O=[C]c1cnco1 | 100.7 |
| C-C | N[C]=O + [c]1cnco1 | 110.1 |
| N-H | [NH]C(=O)c1cnco1 + hydrogen atom, [H] | 113.3 |
| C-H | NC(=O)c1[c]nco1 + hydrogen atom, [H] | 120.4 |
| C-H | NC(=O)c1cn[c]o1 + hydrogen atom, [H] | 119.0 |

Nc1cnco1

| bond | radicals formed | bond dissociation enthalpy (kcal/mol) |
| --- | --- | --- |
| C-N | amino radical, [NH2] + [c]1cnco1 | 112.0 |
| N-H | [NH]c1cnco1 + hydrogen atom, [H] | 80.9 |
| C-H | Nc1[c]nco1 + hydrogen atom, [H] | 119.8 |
| C-H | Nc1cn[c]o1 + hydrogen atom, [H] | 118.8 |

OB(O)c1cnco1

| bond | radicals formed | bond dissociation enthalpy (kcal/mol) |
| --- | --- | --- |
| B-O | hydroxyl radical, [OH] + O[B]c1cnco1 | 150.2 |
| C-B | O[B]O + [c]1cnco1 | 130.5 |
| O-H | [O]B(O)c1cnco1 + hydrogen atom, [H] | 118.1 |
| C-H | OB(O)c1[c]nco1 + hydrogen atom, [H] | 119.1 |
| C-H | OB(O)c1cn[c]o1 + hydrogen atom, [H] | 118.8 |

OCCc1cnco1

| bond | radicals formed | bond dissociation enthalpy (kcal/mol) |
| --- | --- | --- |
| C-O | hydroxyl radical, [OH] + [CH2]Cc1cnco1 | 95.1 |
| C-C | [CH2]O + [CH2]c1cnco1 | 73.0 |
| C-C | [CH2]CO + [c]1cnco1 | 114.4 |
| O-H | [O]CCc1cnco1 + hydrogen atom, [H] | 105.7 |
| C-H | O[CH]Cc1cnco1 + hydrogen atom, [H] | 95.4 |
| C-H | OC[CH]c1cnco1 + hydrogen atom, [H] | 87.6 |
| C-H | OCCc1[c]nco1 + hydrogen atom, [H] | 119.3 |
| C-H | OCCc1cn[c]o1 + hydrogen atom, [H] | 118.8 |

OCc1cnco1

| bond | radicals formed | bond dissociation enthalpy (kcal/mol) |
| --- | --- | --- |
| C-O | hydroxyl radical, [OH] + [CH2]c1cnco1 | 78.4 |
| C-C | [CH2]O + [c]1cnco1 | 109.0 |
| O-H | [O]Cc1cnco1 + hydrogen atom, [H] | 106.6 |
| C-H | O[CH]c1cnco1 + hydrogen atom, [H] | 82.1 |
| C-H | OCc1[c]nco1 + hydrogen atom, [H] | 119.3 |
| C-H | OCc1cn[c]o1 + hydrogen atom, [H] | 118.8 |

c1cocn1

| bond | radicals formed | bond dissociation enthalpy (kcal/mol) |
| --- | --- | --- |
| C-H | [c]1cocn1 + hydrogen atom, [H] | 119.2 |
| C-H | [c]1cnco1 + hydrogen atom, [H] | 121.5 |
| C-H | [c]1ncco1 + hydrogen atom, [H] | 119.1 |

c1ncc(C2CCC2)o1

| bond | radicals formed | bond dissociation enthalpy (kcal/mol) |
| --- | --- | --- |
| C-C | [c]1cnco1 + [CH]1CCC1 | 115.4 |
| C-H | [c]1ncc(C2CCC2)o1 + hydrogen atom, [H] | 118.5 |
| C-H | [c]1ncoc1C1CCC1 + hydrogen atom, [H] | 119.1 |
| C-H | c1ncc([C]2CCC2)o1 + hydrogen atom, [H] | 86.8 |
| C-H | [CH]1CCC1c1cnco1 + hydrogen atom, [H] | 101.1 |
| C-H | [CH]1CC(c2cnco2)C1 + hydrogen atom, [H] | 100.5 |

C#Cc1ccc(C#C)o1

| bond | radicals formed | bond dissociation enthalpy (kcal/mol) |
| --- | --- | --- |
| C-C | [C]#C + C#Cc1cc[c]o1 | 146.4 |
| C-H | [C]#Cc1ccc(C#C)o1 + hydrogen atom, [H] | 124.8 |
| C-H | C#Cc1[c]cc(C#C)o1 + hydrogen atom, [H] | 120.7 |